Calculated bonds broken and formed (gas phase, 298.15 K, bond dissociation enthalpies in kcal/mol, from a machine-learned potential, ±0.5 kcal/mol)

CC=NOC(C)=O + hydrogen ([H][H]) → C=NOC(C)=O + methane (C)
Broken: C-C in CC=NOC(C)=O 98.2, H-H in hydrogen ([H][H]) 104.1
Formed: C-H in C=NOC(C)=O 104.7, C-H in methane (C) 104.7
ΔH = 202.3 - 209.4 = -7.1 kcal/mol

C=CC(=C)OC + methane (C) → isoprene (C=CC(=C)C) + methanol (CO)
Broken: C-O in C=CC(=C)OC 92.7, C-H in methane (C) 104.7
Formed: C-C in isoprene (C=CC(=C)C) 92.6, O-H in methanol (CO) 104.7
ΔH = 197.4 - 197.3 = 0.1 kcal/mol

CC(C)N1CCN(C(C)(C)C)CC1 + hydrogen bromide (Br) → bromomethane (CBr) + CCN1CCN(C(C)(C)C)CC1
Broken: C-C in CC(C)N1CCN(C(C)(C)C)CC1 81.0, Br-H in hydrogen bromide (Br) 87.2
Formed: C-Br in bromomethane (CBr) 70.2, C-H in CCN1CCN(C(C)(C)C)CC1 92.3
ΔH = 168.2 - 162.5 = 5.7 kcal/mol

ON=Cc1nc[nH]n1 + chloromethane (CCl) → methane (C) + ON=Cc1n[nH]c(Cl)n1
Broken: H-C in ON=Cc1nc[nH]n1 118.7, C-Cl in chloromethane (CCl) 83.6
Formed: H-C in methane (C) 104.7, C-Cl in ON=Cc1n[nH]c(Cl)n1 99.3
ΔH = 202.3 - 204.0 = -1.7 kcal/mol